## Calculated bond lengths and angles (gas phase, atoms numbered as in the SMILES, hydrogens last)

### CCN1CC[C@@H](S(C)(=O)=O)CC1=O

bond	length (Å)
C1-C2	1.519
C2-N3	1.457
N3-C4	1.455
C4-C5	1.515
C5-C6	1.521
C6-S7	1.787
S7-C8	1.766
S7=O9	1.435
S7=O10	1.435
C6-C11	1.518
C11-C12	1.519
C12=O13	1.222
C12-N3	1.357

angle	value (degrees)
C1-C2-N3	112.0
C2-N3-C4	116.4
C2-N3-C12	118.0
C4-N3-C12	125.6
N3-C4-C5	112.9
C4-C5-C6	108.6
C5-C6-S7	108.3
C5-C6-C11	108.9
S7-C6-C11	112.5
C6-S7-C8	104.4
C6-S7-O9	107.3
C6-S7-O10	108.1
C8-S7-O9	107.9
C8-S7-O10	108.1

### CCN1CC[C@@H](S)CC1=O

bond	length (Å)
C1-C2	1.519
C2-N3	1.457
N3-C4	1.454
C4-C5	1.517
C5-C6	1.517
C6-S7	1.814
C6-C8	1.519
C8-C9	1.518
C9=O10	1.223
C9-N3	1.359

angle	value (degrees)
C1-C2-N3	111.9
C2-N3-C4	116.6
C2-N3-C9	117.9
C4-N3-C9	125.5
N3-C4-C5	112.9
C4-C5-C6	109.5
C5-C6-S7	113.3
C5-C6-C8	108.7
S7-C6-C8	112.3
C6-C8-C9	114.8
C8-C9-O10	120.1
C8-C9-N3	118.1
O10-C9-N3	121.9

### CN(C)[C@@H]1CCN(C#N)C(=O)C1

bond	length (Å)
C1-N2	1.456
N2-C3	1.457
N2-C4	1.462
C4-C5	1.527
C5-C6	1.515
C6-N7	1.475
N7-C8	1.348
C8#N9	1.159
N7-C10	1.400
C10=O11	1.206
C10-C12	1.508
C12-C4	1.523

angle	value (degrees)
C1-N2-C3	108.9
C1-N2-C4	111.1
C3-N2-C4	112.3
N2-C4-C5	111.0
N2-C4-C12	111.1
C5-C4-C12	105.9
C4-C5-C6	110.3
C5-C6-N7	111.1
C6-N7-C8	115.8
C6-N7-C10	125.0
C8-N7-C10	117.1
N7-C8-N9	175.4
N7-C10-O11	120.9
N7-C10-C12	115.6

### CN(C)[C@@H]1CCN(C2CC2)C(=O)C1

bond	length (Å)
C1-N2	1.454
N2-C3	1.456
N2-C4	1.464
C4-C5	1.526
C5-C6	1.516
C6-N7	1.462
N7-C8	1.433
C8-C9	1.490
C9-C10	1.504
N7-C11	1.374
C11=O12	1.218
C11-C13	1.515
C13-C4	1.522
C10-C8	1.502

angle	value (degrees)
C1-N2-C3	109.0
C1-N2-C4	111.1
C3-N2-C4	112.3
N2-C4-C5	110.9
N2-C4-C13	111.1
C5-C4-C13	105.5
C4-C5-C6	110.2
C5-C6-N7	112.8
C6-N7-C8	114.8
C6-N7-C11	122.2
C8-N7-C11	116.8
N7-C8-C9	118.4
N7-C8-C10	117.4
C9-C8-C10	60.3

### CN(C)[C@@H]1CCN(CN)C(=O)C1

bond	length (Å)
C1-N2	1.455
N2-C3	1.456
N2-C4	1.462
C4-C5	1.521
C5-C6	1.515
C6-N7	1.453
N7-C8	1.464
C8-N9	1.442
N7-C10	1.360
C10=O11	1.224
C10-C12	1.515
C12-C4	1.524

angle	value (degrees)
C1-N2-C3	108.4
C1-N2-C4	111.3
C3-N2-C4	111.9
N2-C4-C5	111.6
N2-C4-C12	111.0
C5-C4-C12	107.4
C4-C5-C6	110.4
C5-C6-N7	112.3
C6-N7-C8	117.8
C6-N7-C10	123.3
C8-N7-C10	116.6
N7-C8-N9	116.3
N7-C10-O11	121.3
N7-C10-C12	118.5